Calculated isomers (gas phase, 298.15 K)

C8H15NO2S (±0.2 kcal/mol):

isomer: ΔH relative to the lowest isomer listed (kcal/mol)
CN(C)[C@]1([C@@H](O)C=O)CCCS1: 0.0
CN(C)[C@]1([C@H](O)C=O)CCCS1: 0.4

C16H19ClN2O2S2 (±1 kcal/mol):

C[C@H](c1ncc(Cl)s1)[C@@H]1C[C@H](O[C@@H](O)c2ccccc2)N[C@@H]1S: 0.0
CS(=O)(=O)[C@]1(/N=C/[C@H]2CCCS2)[C@H](Cl)[C@H]1/N=C\c1ccccc1: 45.0

C15H24N2OS (±0.8 kcal/mol):

O=C(N[C@]12CCS[C@H]1C2)[C@H]1CCC[C@@H]2CCN[C@@H]2C1: 0.0
CC(C)(C)[C@H]1CC[C@@H]2S[C@H](Nc3ccoc3)C[C@H]2N1: 4.0
CSc1ccc(C[C@H]2CCCCC[C@H]2O)c(NN)c1: 10.2

C6H14FNSi (±0.19 kcal/mol):

C[Si](C)(C)[C@H]1N[C@@H]1CF: 0.0
C[Si](C)(C)[C@H]1N[C@H]1CF: 1.4